## Calculated enthalpies of isomers (gas phase, 298.15 K)

### C15H22N2O4S (±1.3 kJ/mol)

isomer: relative enthalpy (kJ/mol)
CS(=O)(=O)[C@H](c1cnoc1)[C@]12C[C@@H]3OCC[C@@H]3C[C@H]1CCN2: 0
CS(=O)(=O)[C@H](c1cnoc1)[C@]12C[C@H]3OCC[C@H]3C[C@H]1CCN2: 1
CS(=O)(=O)[C@H](c1cnoc1)[C@]12C[C@@H]3OCC[C@H]3C[C@H]1CCN2: 14
CS(=O)(=O)[C@H](c1cnoc1)[C@]12C[C@@H]3OCC[C@H]3C[C@@H]1CCN2: 59

### C13H21F3N2OS2 (±1.3 kJ/mol)

N[C@H]1S[C@]2(C[C@@H]3CC[C@@H](O)CS3)CN[C@@H]2C[C@@H]1C(F)(F)F: 0
N[C@H]1S[C@]2(C[C@@H]3CC[C@H](O)CS3)CN[C@H]2C[C@H]1C(F)(F)F: 43
N[C@H]1S[C@]2(C[C@H]3CC[C@H](O)CS3)CN[C@H]2C[C@H]1C(F)(F)F: 45
N[C@H]1S[C@]2(C[C@H]3CC[C@H](O)CS3)CN[C@H]2C[C@@H]1C(F)(F)F: 49

### C8H13N (±0.8 kJ/mol)

C=C(C)[C@H]1N[C@@H]1C1CC1: 0
C=C(C)[C@H]1N[C@H]1C1CC1: 0

### C7H10O (±0.8 kJ/mol)

CC(C)/C=C/C=C=O: 0
CC(C)/C=C\C=C=O: 2

### C15H27F3NOP (±1.3 kJ/mol)

CC/C(=N/O)[C@H]1C[C@@H](C(F)(F)F)C[C@H](C(C)C)[C@H]1P(C)C: 0
CC/C(=N/O)[C@H]1C[C@H](C(F)(F)F)C[C@H](C(C)C)[C@H]1P(C)C: 2
CC/C(=N/O)[C@H]1C[C@H](C(F)(F)F)C[C@@H](C(C)C)[C@@H]1P(C)C: 5
CC/C(=N/O)[C@H]1C[C@H](C(F)(F)F)C[C@H](C(C)C)[C@@H]1P(C)C: 17

### C9H14O (±1.9 kJ/mol)

C[C@H]1CC[C@H](C2CC2)C1=O: 0
C=CC[C@H](C=O)/C=C/CC: 67
C=CC/C=C\[C@H]1C[C@@H]1CO: 137

### C8H11BO3 (±0.9 kJ/mol)

C=C/C=C(\B(O)O)C(=O)C(=C)C: 0
C=C/C=C(/B(O)O)C(=O)C(=C)C: 5

### C15H12N2O (±3 kJ/mol)

O[C@H](c1ccc2ccccc2c1)c1ccncn1: 0
O=C(Cc1ccccc1)c1ccc2[nH]ccc2n1: 1
c1ccc(OCc2cnc3ccccc3n2)cc1: 51
C=Cc1ccc(CO)c2c1ccc1ncncc12: 60
c1ccc(COc2nncc3ccccc23)cc1: 101
c1cnnc(OCc2cccc3ccccc23)c1: 113
C(#Cc1cncnc1)OC1Cc2ccccc2C1: 245
C(#C[C@H]1CCOc2cnncc21)c1ccccc1: 286